Calculated conformers (gas phase, atoms numbered as in the SMILES, hydrogens last, ±0.004 eV)

**C#Cc1cnc2c(c1)CCN(/C=N/[C@@H]1CC[C@@H](F)N1)C2**

conformer: shape, relative energy (eV)
- 1: C10-N11-C12-N13 10°; C12-N13-C14-C15 -128°, 0.000
- 2: C10-N11-C12-N13 -10°; C12-N13-C14-C15 112°, 0.022
- 3: C10-N11-C12-N13 -10°; C12-N13-C14-C15 108°, 0.023
- 4: C10-N11-C12-N13 -9°; C12-N13-C14-C15 -127°, 0.064

**C#Cc1cnc2c(c1)CCN(/C=N/[C@@H]1CC[C@H](F)N1)C2**

- 1: C10-N11-C12-N13 -13°; C12-N13-C14-C15 -126°, 0.000
- 2: C10-N11-C12-N13 -11°; C12-N13-C14-C15 -125°, 0.000
- 3: C10-N11-C12-N13 -10°; C12-N13-C14-C15 -127°, 0.035
- 4: C10-N11-C12-N13 158°; C12-N13-C14-C15 -117°, 0.038
- 5: C10-N11-C12-N13 -158°; C12-N13-C14-C15 -126°, 0.041

**C#Cc1cnc2c(c1)CCN(/C=N\[C@@H]1CC[C@@H](F)N1)C2**

- 1: C10-N11-C12-N13 31°; C12-N13-C14-C15 177°, 0.000
- 2: C10-N11-C12-N13 -41°; C12-N13-C14-C15 -146°, 0.031
- 3: C10-N11-C12-N13 -45°; C12-N13-C14-C15 -149°, 0.038
- 4: C10-N11-C12-N13 -159°; C12-N13-C14-C15 -178°, 0.045
- 5: C10-N11-C12-N13 174°; C12-N13-C14-C15 -151°, 0.057

**CO[C@@H]1C[C@@H](NC(C)=O)C[C@@H]1S(N)(=O)=O**

- 1: C1-O2-C3-C4 -85°; C4-C5-N6-C7 64°; C5-N6-C7-C8 180°; C10-C11-S12-N13 -48°; C11-S12-N13-H30 152°, 0.000
- 2: C1-O2-C3-C4 -149°; C4-C5-N6-C7 64°; C5-N6-C7-C8 180°; C10-C11-S12-N13 68°; C11-S12-N13-H30 105°, 0.043
- 3: C1-O2-C3-C4 -90°; C4-C5-N6-C7 -158°; C5-N6-C7-C8 -177°; C10-C11-S12-N13 -51°; C11-S12-N13-H30 146°, 0.057
- 4: C1-O2-C3-C4 -159°; C4-C5-N6-C7 -73°; C5-N6-C7-C8 -179°; C10-C11-S12-N13 -78°; C11-S12-N13-H30 146°, 0.084
- 5: C1-O2-C3-C4 -160°; C4-C5-N6-C7 -176°; C5-N6-C7-C8 174°; C10-C11-S12-N13 -180°; C11-S12-N13-H30 91°, 0.101